**Computed conformers (gas phase, atoms numbered as in the SMILES, hydrogens last, machine-learned potential, ±0.004 eV)**

C[C@H](c1ccccc1)C1([C@@H](NN)C(=O)c2nnno2)CCC1:

conformer	shape	energy above the lowest (eV)
1	C1-C2-C3-C4 -62°; C1-C2-C9-C10 176°; C2-C9-C10-N11 56°; C9-C10-N11-N12 -179°; C10-N11-N12-H34 148°	0.000
2	C1-C2-C3-C4 122°; C1-C2-C9-C10 179°; C2-C9-C10-N11 57°; C9-C10-N11-N12 -180°; C10-N11-N12-H34 149°	0.000
3	C1-C2-C3-C4 -80°; C1-C2-C9-C10 -175°; C2-C9-C10-N11 175°; C9-C10-N11-N12 -178°; C10-N11-N12-H34 148°	0.036
4	C1-C2-C3-C4 -40°; C1-C2-C9-C10 -62°; C2-C9-C10-N11 170°; C9-C10-N11-N12 176°; C10-N11-N12-H34 -94°	0.058
5	C1-C2-C3-C4 -30°; C1-C2-C9-C10 75°; C2-C9-C10-N11 91°; C9-C10-N11-N12 -163°; C10-N11-N12-H34 92°	0.163

N[C@H]1CCC[C@H](NC[C@]23CCN[C@@H]2COCC3)C1:

conformer	shape	energy above the lowest (eV)
1	H19-N1-C2-C3 -59°; C5-C6-N7-C8 69°; C6-N7-C8-C9 171°; N7-C8-C9-C10 46°; N1 on C2 equatorial; N7 on C6 axial; C8 on C9 axial; C10 on C9 equatorial; N12 on C13 equatorial; hydrogen bond N7-H···N12 2.11 Å	0.000
2	H19-N1-C2-C3 178°; C5-C6-N7-C8 161°; C6-N7-C8-C9 169°; N7-C8-C9-C10 163°; N1 on C2 equatorial; N7 on C6 axial; C8 on C9 axial; C10 on C9 equatorial; N12 on C13 equatorial	0.166
3	H19-N1-C2-C3 57°; C5-C6-N7-C8 168°; C6-N7-C8-C9 -179°; N7-C8-C9-C10 -60°	0.212
4	H19-N1-C2-C3 179°; C5-C6-N7-C8 66°; C6-N7-C8-C9 178°; N7-C8-C9-C10 -59°	0.253

N[C@H]1CCC[C@H](NC[C@@]23CCN[C@H]2COCC3)C1:

conformer	shape	energy above the lowest (eV)
1	H19-N1-C2-C3 -59°; C5-C6-N7-C8 79°; C6-N7-C8-C9 -170°; N7-C8-C9-C10 69°; N1 on C2 equatorial; N7 on C6 axial; C8 on C9 axial; C10 on C9 equatorial; N12 on C13 equatorial	0.000
2	H19-N1-C2-C3 180°; C5-C6-N7-C8 66°; C6-N7-C8-C9 175°; N7-C8-C9-C10 74°; N1 on C2 axial; N7 on C6 equatorial; C8 on C9 axial; C10 on C9 equatorial; N12 on C13 equatorial	0.035
3	H19-N1-C2-C3 -66°; C5-C6-N7-C8 163°; C6-N7-C8-C9 -177°; N7-C8-C9-C10 77°; N1 on C2 axial; N7 on C6 equatorial; C8 on C9 axial; C10 on C9 equatorial; N12 on C13 equatorial	0.066
4	H19-N1-C2-C3 -59°; C5-C6-N7-C8 64°; C6-N7-C8-C9 172°; N7-C8-C9-C10 76°; N1 on C2 axial; N7 on C6 equatorial; C8 on C9 axial; C10 on C9 equatorial; N12 on C13 equatorial	0.121
5	H19-N1-C2-C3 -65°; C5-C6-N7-C8 168°; C6-N7-C8-C9 -173°; N7-C8-C9-C10 -48°; hydrogen bond N7-H···N12 2.15 Å	0.135

CC(=O)O[C@H](CC=O)B(O)O:

conformer	shape	energy above the lowest (eV)
1	C1-C2-O4-C5 -179°; C2-O4-C5-C6 -78°; O4-C5-C6-C7 -70°; C5-C6-C7-O8 -10°; O4-C5-B9-O10 173°	0.000
2	C1-C2-O4-C5 171°; C2-O4-C5-C6 -149°; O4-C5-C6-C7 68°; C5-C6-C7-O8 7°; O4-C5-B9-O10 5°	0.123
3	C1-C2-O4-C5 -178°; C2-O4-C5-C6 173°; O4-C5-C6-C7 -55°; C5-C6-C7-O8 142°; O4-C5-B9-O10 47°	0.184
4	C1-C2-O4-C5 177°; C2-O4-C5-C6 -156°; O4-C5-C6-C7 59°; C5-C6-C7-O8 -136°; O4-C5-B9-O10 117°; hydrogen bond O11-H···O3 1.94 Å	0.223
5	C1-C2-O4-C5 177°; C2-O4-C5-C6 166°; O4-C5-C6-C7 68°; C5-C6-C7-O8 12°; O4-C5-B9-O10 -141°	0.231

O/C(=C/c1ccncc1)CC(F)(F)F:

conformer	shape	energy above the lowest (eV)
1	H15-O1-C2-C3 6°; C2-C3-C4-C5 -138°; O1-C2-C10-C11 72°; C2-C10-C11-F12 175°	0.000
2	H15-O1-C2-C3 -164°; C2-C3-C4-C5 -45°; O1-C2-C10-C11 -69°; C2-C10-C11-F12 61°	0.013
3	H15-O1-C2-C3 -164°; C2-C3-C4-C5 48°; O1-C2-C10-C11 -58°; C2-C10-C11-F12 -176°	0.050
4	H15-O1-C2-C3 0°; C2-C3-C4-C5 -128°; O1-C2-C10-C11 -74°; C2-C10-C11-F12 -177°	0.055

O/C(=C\c1ccncc1)CC(F)(F)F:

conformer	shape	energy above the lowest (eV)
1	H15-O1-C2-C3 -8°; C2-C3-C4-C5 -41°; O1-C2-C10-C11 -83°; C2-C10-C11-F12 -63°	0.000
2	H15-O1-C2-C3 -167°; C2-C3-C4-C5 179°; O1-C2-C10-C11 -64°; C2-C10-C11-F12 62°	0.000
3	H15-O1-C2-C3 -7°; C2-C3-C4-C5 -42°; O1-C2-C10-C11 179°; C2-C10-C11-F12 -179°	0.027
4	H15-O1-C2-C3 179°; C2-C3-C4-C5 -179°; O1-C2-C10-C11 178°; C2-C10-C11-F12 -60°	0.132